Calculated enthalpies of isomers (gas phase, 298.15 K)

C13H11F2NO (±1.1 kJ/mol):

isomer	enthalpy above the lowest of these (kJ/mol)
C=C(CO/C=C/c1ccc(C#N)cc1)C(F)F	0
C=C(CO/C=C\c1ccc(C#N)cc1)C(F)F	1

C11H13NO (±1 kJ/mol):

isomer	enthalpy above the lowest of these (kJ/mol)
OC/C(=C\c1ccncc1)C1CC1	0
OC/C(=C/c1ccncc1)C1CC1	1

C11H17F3N4O2 (±4 kJ/mol):

isomer	enthalpy above the lowest of these (kJ/mol)
CN(C)[C@H](OC(F)(F)F)C(C)(C)CC(=O)c1ncn[nH]1	0
N[C@H](OC(F)(F)F)c1[nH]nnc1OC1CCCCCC1	72